Calculated bond dissociation enthalpy by substituent (isolated molecules, 298.15 K, from a machine-learned potential, ±0.02 eV)

| substituent | molecule | product | bond dissociation enthalpy (eV) |
| --- | --- | --- | --- |
| formyl | O=Cc1ccsc1 | O=Cc1c[c]sc1 + [H] | 5.108 |
| hydroxy | Oc1ccsc1 | Oc1c[c]sc1 + [H] | 5.107 |
| vinyl | C=Cc1ccsc1 | C=Cc1c[c]sc1 + [H] | 5.099 |
| ethyl | CCc1ccsc1 | CCc1c[c]sc1 + [H] | 5.094 |
| chloro | Clc1ccsc1 | Clc1c[c]sc1 + [H] | 5.113 |
| methoxycarbonyl | COC(=O)c1ccsc1 | COC(=O)c1c[c]sc1 + [H] | 5.121 |
| cyano | N#Cc1ccsc1 | N#Cc1c[c]sc1 + [H] | 5.142 |
| H | c1ccsc1 | [c]1cccs1 + [H] | 5.112 |
| ethynyl | C#Cc1ccsc1 | C#Cc1c[c]sc1 + [H] | 5.116 |
| cyclopropyl | c1cc(C2CC2)cs1 | [c]1cc(C2CC2)cs1 + [H] | 5.075 |
| methylthio | CSc1ccsc1 | CSc1c[c]sc1 + [H] | 5.081 |
| hydroxymethyl | OCc1ccsc1 | OCc1c[c]sc1 + [H] | 5.099 |
| methoxy | COc1ccsc1 | COc1c[c]sc1 + [H] | 5.099 |
| acetamido | CC(=O)Nc1ccsc1 | CC(=O)Nc1c[c]sc1 + [H] | 5.113 |
| amino | Nc1ccsc1 | Nc1c[c]sc1 + [H] | 5.101 |
| methyl | Cc1ccsc1 | Cc1c[c]sc1 + [H] | 5.096 |
| acetoxy | CC(=O)Oc1ccsc1 | CC(=O)Oc1c[c]sc1 + [H] | 5.115 |
| fluoro | Fc1ccsc1 | Fc1c[c]sc1 + [H] | 5.115 |
| bromo | Brc1ccsc1 | Brc1c[c]sc1 + [H] | 5.110 |
| trifluoromethyl | FC(F)(F)c1ccsc1 | FC(F)(F)c1c[c]sc1 + [H] | 5.135 |

| substituent | molecule | product | bond dissociation enthalpy (eV) |
| --- | --- | --- | --- |
| fluoro | O=C(CO)c1cccc(F)c1 | O=C(CO)c1cc[c]c(F)c1 + [H] | 5.009 |
| mercapto | O=C(CO)c1cccc(S)c1 | O=C(CO)c1cc[c]c(S)c1 + [H] | 4.912 |
| isopropyl | CC(C)c1cccc(C(=O)CO)c1 | CC(C)c1[c]ccc(C(=O)CO)c1 + [H] | 4.865 |
| phenyl | O=C(CO)c1cccc(-c2ccccc2)c1 | O=C(CO)c1cc[c]c(-c2ccccc2)c1 + [H] | 4.888 |
| cyano | N#Cc1cccc(C(=O)CO)c1 | N#Cc1[c]ccc(C(=O)CO)c1 + [H] | 4.980 |
| H | O=C(CO)c1ccccc1 | O=C(CO)c1cc[c]cc1 + [H] | 4.897 |
| aminomethyl | NCc1cccc(C(=O)CO)c1 | NCc1[c]ccc(C(=O)CO)c1 + [H] | 4.887 |
| vinyl | C=Cc1cccc(C(=O)CO)c1 | C=Cc1[c]ccc(C(=O)CO)c1 + [H] | 4.872 |
| methylsulfonyl | CS(=O)(=O)c1cccc(C(=O)CO)c1 | CS(=O)(=O)c1[c]ccc(C(=O)CO)c1 + [H] | 4.969 |
| bromo | O=C(CO)c1cccc(Br)c1 | O=C(CO)c1cc[c]c(Br)c1 + [H] | 4.955 |
| nitro | O=C(CO)c1cccc([N+](=O)[O-])c1 | O=C(CO)c1cc[c]c([N+](=O)[O-])c1 + [H] | 5.024 |
| tert-butyl | CC(C)(C)c1cccc(C(=O)CO)c1 | CC(C)(C)c1[c]ccc(C(=O)CO)c1 + [H] | 4.834 |
| formyl | O=Cc1cccc(C(=O)CO)c1 | O=Cc1[c]ccc(C(=O)CO)c1 + [H] | 4.928 |
| dimethylamino | CN(C)c1cccc(C(=O)CO)c1 | CN(C)c1[c]ccc(C(=O)CO)c1 + [H] | 4.830 |
| carbamoyl | NC(=O)c1cccc(C(=O)CO)c1 | NC(=O)c1[c]ccc(C(=O)CO)c1 + [H] | 4.824 |
| acetoxy | CC(=O)Oc1cccc(C(=O)CO)c1 | CC(=O)Oc1[c]ccc(C(=O)CO)c1 + [H] | 4.934 |
| hydroxy | O=C(CO)c1cccc(O)c1 | O=C(CO)c1cc[c]c(O)c1 + [H] | 4.949 |
| ethynyl | C#Cc1cccc(C(=O)CO)c1 | C#Cc1[c]ccc(C(=O)CO)c1 + [H] | 4.953 |
| methyl | Cc1cccc(C(=O)CO)c1 | Cc1[c]ccc(C(=O)CO)c1 + [H] | 4.888 |
| acetyl | CC(=O)c1cccc(C(=O)CO)c1 | CC(=O)c1[c]ccc(C(=O)CO)c1 + [H] | 4.864 |

| substituent | molecule | product | bond dissociation enthalpy (eV) |
| --- | --- | --- | --- |
| methylthio | CSc1ccccc1C(N)=O | CSc1[c]cccc1C(N)=O + [H] | 4.907 |
| ethyl | CCc1ccccc1C(N)=O | CCc1[c]cccc1C(N)=O + [H] | 4.883 |
| carbamoyl | NC(=O)c1ccccc1C(N)=O | NC(=O)c1[c]cccc1C(N)=O + [H] | 4.861 |
| carboxy | NC(=O)c1ccccc1C(=O)O | NC(=O)c1ccc[c]c1C(=O)O + [H] | 4.934 |
| hydroxy | NC(=O)c1ccccc1O | NC(=O)c1ccc[c]c1O + [H] | 4.991 |
| benzyl | NC(=O)c1ccccc1Cc1ccccc1 | NC(=O)c1ccc[c]c1Cc1ccccc1 + [H] | 4.886 |
| acetoxy | CC(=O)Oc1ccccc1C(N)=O | CC(=O)Oc1[c]cccc1C(N)=O + [H] | 4.969 |
| fluoro | NC(=O)c1ccccc1F | NC(=O)c1ccc[c]c1F + [H] | 5.000 |
| phenyl | NC(=O)c1ccccc1-c1ccccc1 | NC(=O)c1ccc[c]c1-c1ccccc1 + [H] | 4.898 |
| nitro | NC(=O)c1ccccc1[N+](=O)[O-] | NC(=O)c1ccc[c]c1[N+](=O)[O-] + [H] | 4.990 |
| methoxy | COc1ccccc1C(N)=O | COc1[c]cccc1C(N)=O + [H] | 4.856 |
| methoxycarbonyl | COC(=O)c1ccccc1C(N)=O | COC(=O)c1[c]cccc1C(N)=O + [H] | 4.903 |
| tert-butyl | CC(C)(C)c1ccccc1C(N)=O | CC(C)(C)c1[c]cccc1C(N)=O + [H] | 4.778 |
| trifluoromethyl | NC(=O)c1ccccc1C(F)(F)F | NC(=O)c1ccc[c]c1C(F)(F)F + [H] | 4.892 |
| aminomethyl | NCc1ccccc1C(N)=O | NCc1[c]cccc1C(N)=O + [H] | 4.870 |
| ethynyl | C#Cc1ccccc1C(N)=O | C#Cc1[c]cccc1C(N)=O + [H] | 4.939 |
| methylsulfonyl | CS(=O)(=O)c1ccccc1C(N)=O | CS(=O)(=O)c1[c]cccc1C(N)=O + [H] | 4.990 |
| acetamido | CC(=O)Nc1ccccc1C(N)=O | CC(=O)Nc1[c]cccc1C(N)=O + [H] | 4.890 |
| H | NC(=O)c1ccccc1 | NC(=O)c1c[c]ccc1 + [H] | 4.894 |
| cyclopropyl | NC(=O)c1ccccc1C1CC1 | NC(=O)c1ccc[c]c1C1CC1 + [H] | 4.850 |